Calculated heats of reaction (gas phase, 298.15 K, from a machine-learned potential, ±0.7 kcal/mol)

reaction: type; ΔH (kcal/mol); ΔG (kcal/mol)
CSCP(C)CCl + Cl -> CSCP(C)C + ClCl: reverse of the chlorination of a saturated carbon; 27.1; 26.4
Nc1ccc2c(C=O)c[nH]c2c1 + [H][H] -> Nc1ccc2c(CO)c[nH]c2c1: reverse of the loss of hydrogen from the alcohol; -11.7; -3.7
O=[N+]([O-])c1cccc(CS(=O)(=O)NCCO)c1 + O -> O=S(=O)(Cc1ccccc1)NCCO + O[N+](=O)[O-]: reverse of the nitration of the aromatic ring with nitric acid; 28.8; 26.6
O=C(O)C(Nc1ccncc1)c1ccc([N+](=O)[O-])o1 + O -> O=C(O)C(Nc1ccncc1)c1ccco1 + O[N+](=O)[O-]: reverse of the nitration of the aromatic ring with nitric acid; 25.2; 23.2
CC(=O)Oc1cc(O)ccc1Cl + Cl -> CC(=O)Oc1cccc(O)c1 + ClCl: reverse of the chlorination of the aromatic ring; 27.9; 27.2